Bonds broken and formed (computed, isolated molecules, 298.15 K, bond dissociation enthalpies in kcal/mol, ±0.5 kcal/mol)

C#CN1CCC(Br)C1 + hydrogen peroxide (OO) → ON1CCC(Br)C1 + hydroxyacetylene (C#CO); broken N-C in C#CN1CCC(Br)C1 111.3, O-O in hydrogen peroxide (OO) 50.1; formed N-O in ON1CCC(Br)C1 59.3, C-O in hydroxyacetylene (C#CO) 122.4; ΔH 161.4 - 181.7 = -20.3 kcal/mol